**Proton affinities, computed (isolated molecules, 298.15 K, machine-learned potential, ±2 kJ/mol)**

C#CCNC(=O)COC

| ion formed | atom | proton affinity (kJ/mol) |
| --- | --- | --- |
| C#CCNC(=[OH+])COC | O | 892 |

CC(=O)C1CCC(O)CC1C=O

| ion formed | atom | proton affinity (kJ/mol) |
| --- | --- | --- |
| CC(=[OH+])C1CCC(O)CC1C=O | O | 880 |

COC(C)(O)CN

| ion formed | atom | proton affinity (kJ/mol) |
| --- | --- | --- |
| COC(C)(O)C[NH3+] | N | 935 |

CC(C)CNc1ccccc1

| ion formed | atom | proton affinity (kJ/mol) |
| --- | --- | --- |
| CC(C)C[NH2+]c1ccccc1 | N | 932 |

CC(C)CC(C)C=O

| ion formed | atom | proton affinity (kJ/mol) |
| --- | --- | --- |
| CC(C)CC(C)C=[OH+] | O | 810 |

C=Cc1cc(C(C)(CC#N)CC(F)F)cc2cc(SC)cnc12

| ion formed | atom | proton affinity (kJ/mol) |
| --- | --- | --- |
| C=Cc1cc(C(C)(CC#N)CC(F)F)cc2cc(SC)c[nH+]c12 | N | 959 |
| C=Cc1cc(C(C)(CC#N)CC(F)F)cc2cc([SH+]C)cnc12 | S | 832 |
| C=Cc1cc(C(C)(CC#[NH+])CC(F)F)cc2cc(SC)cnc12 | N | 811 |